# Isomers (computed, isolated molecules, 298.15 K)

## C7H14O2S (±0.8 kJ/mol)

| isomer | ΔH relative to the lowest isomer listed (kJ/mol) |
| --- | --- |
| CCO[C@@H]1CCO[C@H](S)C1 | 0.9 |
| CCO[C@@H]1CCO[C@@H](S)C1 | 0.0 |

## C9H14OS (±2 kJ/mol)

| isomer | ΔH relative to the lowest isomer listed (kJ/mol) |
| --- | --- |
| CSc1cocc1C(C)(C)C | 47.2 |
| CC(C)(C)c1cscc1CO | 13.3 |
| CC(C)(C)c1ccc(CO)s1 | 0.0 |
| CSc1ccc(C(C)(C)C)o1 | 28.5 |
| COc1cscc1C(C)(C)C | 34.8 |
| COc1ccc(C(C)(C)C)s1 | 44.9 |

## C12H14O3 (±1 kJ/mol)

| isomer | ΔH relative to the lowest isomer listed (kJ/mol) |
| --- | --- |
| O=C(/C=C/C1CCC1)OCc1ccco1 | 0.0 |
| O=C(/C=C\C1CCC1)OCc1ccco1 | 9.9 |